Conformers (calculated, isolated molecules, atoms numbered as in the SMILES, hydrogens last, ±0.1 kcal/mol):

CC[C@H]1C[C@]2(F)C(C#N)(C#N)CS[C@]12/C=N/O

{"conformer": "1", "shape": "C1-C2-C3-C4 -179°; S13-C14-C15-N16 -18°; C15-N16-O17-H29 -177°", "delta_e_kcal_per_mol": 0.00}
{"conformer": "2", "shape": "C1-C2-C3-C4 71°; S13-C14-C15-N16 -93°; C15-N16-O17-H29 180°", "delta_e_kcal_per_mol": 0.42}
{"conformer": "3", "shape": "C1-C2-C3-C4 -171°; S13-C14-C15-N16 173°; C15-N16-O17-H29 177°", "delta_e_kcal_per_mol": 1.65}
{"conformer": "4", "shape": "C1-C2-C3-C4 -47°; S13-C14-C15-N16 -88°; C15-N16-O17-H29 -180°", "delta_e_kcal_per_mol": 1.85}

CC[C@H]1C[C@]2(F)C(C#N)(C#N)CS[C@@]12/C=N\O

{"conformer": "1", "shape": "C1-C2-C3-C4 -174°; S13-C14-C15-N16 75°; C15-N16-O17-H29 -177°", "delta_e_kcal_per_mol": 0.00}
{"conformer": "2", "shape": "C1-C2-C3-C4 -50°; S13-C14-C15-N16 78°; C15-N16-O17-H29 -177°", "delta_e_kcal_per_mol": 4.30}
{"conformer": "3", "shape": "C1-C2-C3-C4 -175°; S13-C14-C15-N16 161°; C15-N16-O17-H29 179°", "delta_e_kcal_per_mol": 4.76}